Effects of one substituent (calculated, isolated molecules, 298.15 K, from a machine-learned potential, ±0.5 kcal/mol)

Bond dissociation enthalpy

substituent: molecule | product | bond dissociation enthalpy (kcal/mol)
H: CSC(=O)CC1CCC1 | C[S] + O=[C]CC1CCC1 | 75.1
methylsulfinyl: CS(=O)CSC(=O)CC1CCC1 | CS(=O)C[S] + O=[C]CC1CCC1 | 75.5
dimethylphosphino: CP(C)CSC(=O)CC1CCC1 | CP(C)C[S] + O=[C]CC1CCC1 | 75.8
isopropyl: CC(C)CSC(=O)CC1CCC1 | CC(C)C[S] + O=[C]CC1CCC1 | 76.0
cyanomethyl: N#CCCSC(=O)CC1CCC1 | N#CCC[S] + O=[C]CC1CCC1 | 76.9
2-hydroxyethyl: O=C(CC1CCC1)SCCCO | O=[C]CC1CCC1 + OCCC[S] | 79.1

Deprotonation enthalpy

substituent: molecule | product | deprotonation enthalpy (kcal/mol)
nitro: O=[N+]([O-])C1CCN(Br)C1 | O=[N+]([O-])[C-]1CCN(Br)C1 | 347.2
formyl: O=CC1CCN(Br)C1 | O=C[C-]1CCN(Br)C1 | 352.9
methylsulfonyl: CS(=O)(=O)C1CCN(Br)C1 | CS(=O)(=O)[C-]1CCN(Br)C1 | 358.2
carboxy: O=C(O)C1CCN(Br)C1 | O=C(O)[C-]1CCN(Br)C1 | 358.2
acetyl: CC(=O)C1CCN(Br)C1 | CC(=O)[C-]1CCN(Br)C1 | 358.5
methoxycarbonyl: COC(=O)C1CCN(Br)C1 | COC(=O)[C-]1CCN(Br)C1 | 361.3
cyano: N#CC1CCN(Br)C1 | N#C[C-]1CCN(Br)C1 | 366.3

Hydrolysis of the C(=O)-O bond with O

substituent: molecule | product | reaction enthalpy (kcal/mol)
nitro: NC(C(=O)O)C(=O)OC[N+](=O)[O-] | NC(C(=O)O)C(=O)O + O=[N+]([O-])CO | -3.1
hydroxy: NC(C(=O)O)C(=O)OCO | NC(C(=O)O)C(=O)O + OCO | 0.7
amino: NCOC(=O)C(N)C(=O)O | NC(C(=O)O)C(=O)O + NCO | 2.1
H: COC(=O)C(N)C(=O)O | CO + NC(C(=O)O)C(=O)O | 2.6
isopropyl: CC(C)COC(=O)C(N)C(=O)O | CC(C)CO + NC(C(=O)O)C(=O)O | 3.1
carbamoyl: NC(=O)COC(=O)C(N)C(=O)O | NC(=O)CO + NC(C(=O)O)C(=O)O | 3.3
dimethylamino: CN(C)COC(=O)C(N)C(=O)O | CN(C)CO + NC(C(=O)O)C(=O)O | 4.0
hydroxymethyl: NC(C(=O)O)C(=O)OCCO | NC(C(=O)O)C(=O)O + OCCO | 4.2